## Proton affinities of COc1nc(CO)n[nH]1 (computed, isolated molecules, 298.15 K, ±0.02 eV)

ion formed: atom; proton affinity (eV)
COc1[nH]nc(CO)[nH+]1: N; 9.541
COc1nc(CO)[nH+][nH]1: N; 9.412
COc1nc(C[OH2+])n[nH]1: O; 8.484
C[OH+]c1nc(CO)n[nH]1: O; 7.204